Calculated reaction enthalpies from bond strengths (gas phase, 298.15 K, bond dissociation enthalpies in kcal/mol, ±0.5 kcal/mol)

CC(CN(C)C)C(N)=O + methane, C -> methylamine, CN + CC(C=O)CN(C)C
Broken: N-C in CC(CN(C)C)C(N)=O 101.3, C-H in methane, C 104.7
Formed: N-C in methylamine, CN 84.2, C-H in CC(C=O)CN(C)C 89.8
ΔH = 206.0 - 174.0 = 32.0 kcal/mol

C=Cc1cc2ccc(Cl)cc2o1 + hydrogen chloride, Cl -> vinyl chloride, C=CCl + Clc1ccc2ccoc2c1
Broken: C-C in C=Cc1cc2ccc(Cl)cc2o1 126.8, Cl-H in hydrogen chloride, Cl 103.0
Formed: C-Cl in vinyl chloride, C=CCl 94.6, C-H in Clc1ccc2ccoc2c1 119.8
ΔH = 229.8 - 214.4 = 15.4 kcal/mol

CC(CC#N)N=[N+]=[N-] + chlorine, ClCl -> N#CCC(Cl)N=[N+]=[N-] + chloromethane, CCl
Broken: C-C in CC(CC#N)N=[N+]=[N-] 84.2, Cl-Cl in chlorine, ClCl 57.8
Formed: C-Cl in N#CCC(Cl)N=[N+]=[N-] 76.0, C-Cl in chloromethane, CCl 83.6
ΔH = 142.0 - 159.6 = -17.6 kcal/mol